Calculated tautomeric equilibria (gas phase, 298.15 K, ±0.5 kcal/mol)

tautomer A	tautomer B	ΔH (A to B) (kcal/mol)	ΔG (A to B) (kcal/mol)	B at equilibrium (%)
CC(=O)CCCCO[N+](=O)[O-]	C=C(O)CCCCO[N+](=O)[O-]	13.1	13.0	<1
CC(=O)CCCCO[N+](=O)[O-]	CC(O)=CCCCO[N+](=O)[O-]	10.2	10.3	<1
CC(=O)CCCCP(C)(C)=O	CC(O)=CCCCP(C)(C)=O	8.4	8.6	<1
CC(=O)CCCCP(C)(C)=O	C=C(O)CCCCP(C)(C)=O	11.9	12.6	<1
CC(=O)NCCCCC(=O)O	C=C(O)NCCCC=C(O)O	48.1	49.5	<1
CC(=O)NCCCCC(=O)O	CC(O)=NCCCC=C(O)O	34.2	35.3	<1
CC(=O)NCCCCC(=O)O	CC(=O)NCCCC=C(O)O	21.6	23.0	<1
CC(=O)NCCCCC(=O)O	CC(O)=NCCCCC(=O)O	14.6	14.4	<1
CC(=O)NCCCCC(C)(C)C	CC(O)=NCCCCC(C)(C)C	13.7	13.3	<1
CC(=O)NCCCCC(C)(C)C	C=C(O)NCCCCC(C)(C)C	25.7	25.8	<1